Tautomers (calculated, isolated molecules, 298.15 K, ±0.018 eV)

tautomer A	tautomer B	ΔH (A to B) (eV)	ΔG (A to B) (eV)
NC(=O)C=CC1CC1N	N=C(O)C=CC1CC1N	0.531	0.568
NC=CC1CC1Cl	N=CCC1CC1Cl	0.021	0.023
Nc1ccc(C=CC2CC2CCO)cc1	N=C1C=CC(=CCC2CC2CCO)C=C1	0.763	0.818